## Reaction enthalpies from bond strengths, computed (isolated molecules, 298.15 K, bond dissociation enthalpies in kcal/mol, ±0.5 kcal/mol)

COC(=O)C1CC(S)OC1=O + ammonia, N -> COC(=O)C1CC(N)OC1=O + hydrogen sulfide, S: ΔH -3.6 kcal/mol
  broken: C-S in COC(=O)C1CC(S)OC1=O 73.3, N-H in ammonia, N 107.2
  formed: C-N in COC(=O)C1CC(N)OC1=O 93.2, S-H in hydrogen sulfide, S 90.9